Conformers, computed (gas phase, atoms numbered as in the SMILES, hydrogens last, from a machine-learned potential, ±0.4 kJ/mol):

**CCOC(=O)NCC(F)(F)F**

conformer  shape                                                                                     ΔE (kJ/mol)
1          C1-C2-O3-C4 -82°; C2-O3-C4-O5 -2°; O3-C4-N6-C7 -172°; C4-N6-C7-C8 99°; N6-C7-C8-F9 61°    0.0
2          C1-C2-O3-C4 82°; C2-O3-C4-O5 1°; O3-C4-N6-C7 -172°; C4-N6-C7-C8 99°; N6-C7-C8-F9 60°      0.2
3          C1-C2-O3-C4 180°; C2-O3-C4-O5 0°; O3-C4-N6-C7 172°; C4-N6-C7-C8 -100°; N6-C7-C8-F9 -179°  0.4

**CCOC(=O)NCCN**

conformer  shape                                                                                     ΔE (kJ/mol)
1          C1-C2-O3-C4 178°; C2-O3-C4-O5 1°; O3-C4-N6-C7 -171°; C4-N6-C7-C8 -165°; N6-C7-C8-N9 -57°  0.0
2          C1-C2-O3-C4 -178°; C2-O3-C4-O5 0°; O3-C4-N6-C7 167°; C4-N6-C7-C8 -87°; N6-C7-C8-N9 -61°   1.0
3          C1-C2-O3-C4 -82°; C2-O3-C4-O5 -2°; O3-C4-N6-C7 176°; C4-N6-C7-C8 -80°; N6-C7-C8-N9 -59°   2.1
4          C1-C2-O3-C4 -179°; C2-O3-C4-O5 0°; O3-C4-N6-C7 -177°; C4-N6-C7-C8 79°; N6-C7-C8-N9 61°    5.2
5          C1-C2-O3-C4 82°; C2-O3-C4-O5 3°; O3-C4-N6-C7 -172°; C4-N6-C7-C8 79°; N6-C7-C8-N9 -179°    5.7

**CCOC(=O)NCCO**

conformer  shape                                                                                                                    ΔE (kJ/mol)
1          C1-C2-O3-C4 82°; C2-O3-C4-O5 5°; O3-C4-N6-C7 -169°; C4-N6-C7-C8 -69°; N6-C7-C8-O9 85°; hydrogen bond O9-H···O5 1.87 Å    0.0
2          C1-C2-O3-C4 82°; C2-O3-C4-O5 0°; O3-C4-N6-C7 172°; C4-N6-C7-C8 68°; N6-C7-C8-O9 -85°; hydrogen bond O9-H···O5 1.88 Å     0.1
3          C1-C2-O3-C4 -180°; C2-O3-C4-O5 -3°; O3-C4-N6-C7 171°; C4-N6-C7-C8 68°; N6-C7-C8-O9 -85°; hydrogen bond O9-H···O5 1.88 Å  0.3
4          C1-C2-O3-C4 82°; C2-O3-C4-O5 4°; O3-C4-N6-C7 -171°; C4-N6-C7-C8 -84°; N6-C7-C8-O9 -61°                                   4.0
5          C1-C2-O3-C4 -179°; C2-O3-C4-O5 -2°; O3-C4-N6-C7 172°; C4-N6-C7-C8 84°; N6-C7-C8-O9 61°                                   4.4

**CCOC(=O)NCF**

conformer  shape                                                                  ΔE (kJ/mol)
1          C1-C2-O3-C4 -83°; C2-O3-C4-O5 -2°; O3-C4-N6-C7 167°; C4-N6-C7-F8 -86°  0.0
2          C1-C2-O3-C4 82°; C2-O3-C4-O5 3°; O3-C4-N6-C7 16°; C4-N6-C7-F8 78°      4.3
3          C1-C2-O3-C4 -180°; C2-O3-C4-O5 1°; O3-C4-N6-C7 16°; C4-N6-C7-F8 78°    4.4